Bond strengths, computed (gas phase, 298.15 K, machine-learned potential, ±2 kJ/mol):

CS(=O)(=O)c1cccc(C(F)F)c1CN

bond: radicals formed, bond dissociation enthalpy (kJ/mol)
C-S: methyl radical ([CH3]) + NCc1c(C(F)F)cccc1[S](=O)=O, 298.8
C-N: [CH2]c1c(C(F)F)cccc1S(C)(=O)=O + amino radical ([NH2]), 314.4
C-H: CS(=O)(=O)c1cccc(C(F)F)c1[CH]N + hydrogen atom ([H]), 332.9
C-S: C[S](=O)=O + NCc1[c]cccc1C(F)F, 340.9
C-H: CS(=O)(=O)c1cccc([C](F)F)c1CN + hydrogen atom ([H]), 405.3
C-C: CS(=O)(=O)c1[c]c(C(F)F)ccc1 + [CH2]N, 406.6
N-H: CS(=O)(=O)c1cccc(C(F)F)c1C[NH] + hydrogen atom ([H]), 424.3
C-H: [CH2]S(=O)(=O)c1cccc(C(F)F)c1CN + hydrogen atom ([H]), 434.1
C-C: CS(=O)(=O)c1ccc[c]c1CN + F[CH]F, 438.4
C-F: CS(=O)(=O)c1cccc([CH]F)c1CN + fluorine atom ([F]), 453.7
C-H: CS(=O)(=O)c1c[c]cc(C(F)F)c1CN + hydrogen atom ([H]), 475.3
C-H: CS(=O)(=O)c1[c]ccc(C(F)F)c1CN + hydrogen atom ([H]), 476.9
C-H: CS(=O)(=O)c1cc[c]c(C(F)F)c1CN + hydrogen atom ([H]), 477.3

O=P(O)(O)OC=CF

O-P: O=[P](O)O + [O]C=CF, 352.9
C-O: [O]P(=O)(O)O + [CH]=CF, 433.5
C-H: O=P(O)(O)O[C]=CF + hydrogen atom ([H]), 478.6
C-H: O=P(O)(O)OC=[C]F + hydrogen atom ([H]), 484.2
O-H: [O]P(=O)(O)OC=CF + hydrogen atom ([H]), 485.6
C-F: [CH]=COP(=O)(O)O + fluorine atom ([F]), 513.6
O-P: O=[P](O)OC=CF + hydroxyl radical ([OH]), 515.5

N#Cc1ccnc(C=O)n1

C-C: N#Cc1ccn[c]n1 + formyl radical ([CH]=O), 381.4
C-H: N#Cc1ccnc([C]=O)n1 + hydrogen atom ([H]), 383.6
C-H: N#Cc1c[c]nc(C=O)n1 + hydrogen atom ([H]), 451.0
C-H: N#Cc1[c]cnc(C=O)n1 + hydrogen atom ([H]), 486.2
C-C: [C]#N + O=Cc1n[c]ccn1, 512.5